Bond strengths, computed (isolated molecules, 298.15 K, ±0.5 kcal/mol):

C#CCNc1cccc(S)c1

bond  radicals formed                            bond dissociation enthalpy (kcal/mol)
C-N   C#C[CH2] + [NH]c1cccc(S)c1                 60.5
S-H   C#CCNc1cccc([S])c1 + hydrogen atom ([H])   80.1
C-H   C#C[CH]Nc1cccc(S)c1 + hydrogen atom ([H])  80.2
C-S   C#CCNc1c[c]ccc1 + sulfanyl radical ([SH])  87.8
N-H   C#CC[N]c1cccc(S)c1 + hydrogen atom ([H])   89.5
C-N   C#CC[NH] + Sc1c[c]ccc1                     101.0
C-H   C#CCNc1c[c]cc(S)c1 + hydrogen atom ([H])   112.4
C-H   C#CCNc1[c]c(S)ccc1 + hydrogen atom ([H])   112.7
C-H   C#CCNc1[c]ccc(S)c1 + hydrogen atom ([H])   113.3
C-H   C#CCNc1cc[c]c(S)c1 + hydrogen atom ([H])   113.9
C-C   [C]#C + [CH2]Nc1cccc(S)c1                  114.1
C-H   [C]#CCNc1cccc(S)c1 + hydrogen atom ([H])   132.8

CC(=O)CC(=O)NCC(C)(C)C

bond  radicals formed                                     bond dissociation enthalpy (kcal/mol)
C-C   [CH2]NC(=O)CC(C)=O + tert-butyl radical (C[C](C)C)  81.2
C-C   acetyl radical (C[C]=O) + [CH2]C(=O)NCC(C)(C)C      81.3
C-C   [CH2]C(C)=O + CC(C)(C)CN[C]=O                       83.1
C-C   methyl radical ([CH3]) + CC(C)(C)CNC(=O)C[C]=O      85.9
C-C   C[C](C)CNC(=O)CC(C)=O + methyl radical ([CH3])      88.7
C-H   CC(=O)[CH]C(=O)NCC(C)(C)C + hydrogen atom ([H])     90.8
C-H   CC(=O)CC(=O)N[CH]C(C)(C)C + hydrogen atom ([H])     94.0
C-H   [CH2]C(=O)CC(=O)NCC(C)(C)C + hydrogen atom ([H])    95.9
C-N   CC(=O)C[C]=O + CC(C)(C)C[NH]                        99.4
C-N   CC(=O)CC([NH])=O + [CH2]C(C)(C)C                    99.8
C-H   [CH2]C(C)(C)CNC(=O)CC(C)=O + hydrogen atom ([H])    102.4
N-H   CC(=O)CC(=O)[N]CC(C)(C)C + hydrogen atom ([H])      109.9

CC(Cl)[Si](C)(C)C

bond  radicals formed                              bond dissociation enthalpy (kcal/mol)
C-Cl  C[CH][Si](C)(C)C + chlorine atom ([Cl])      82.1
C-C   methyl radical ([CH3]) + C[Si](C)(C)[CH]Cl   84.0
C-Si  C[CH]Cl + C[Si](C)C                          86.7
C-H   C[C](Cl)[Si](C)(C)C + hydrogen atom ([H])    91.9
C-Si  CC(Cl)[Si](C)C + methyl radical ([CH3])      92.5
C-H   [CH2]C(Cl)[Si](C)(C)C + hydrogen atom ([H])  99.7
C-H   [CH2][Si](C)(C)C(C)Cl + hydrogen atom ([H])  101.4

NCc1cccc(C(=O)CC(N)=O)c1

bond  radicals formed                                      bond dissociation enthalpy (kcal/mol)
C-N   amino radical ([NH2]) + [CH2]c1cccc(C(=O)CC(N)=O)c1  73.5
C-H   N[CH]c1cccc(C(=O)CC(N)=O)c1 + hydrogen atom ([H])    79.7
C-C   NCc1cccc([C]=O)c1 + [CH2]C(N)=O                      81.6
C-C   [CH2]C(=O)c1cccc(CN)c1 + N[C]=O                      82.6
C-H   NCc1cccc(C(=O)[CH]C(N)=O)c1 + hydrogen atom ([H])    91.2
C-C   [CH2]N + NC(=O)CC(=O)c1c[c]ccc1                      95.7
C-C   NCc1c[c]ccc1 + NC(=O)C[C]=O                          99.7
N-H   [NH]Cc1cccc(C(=O)CC(N)=O)c1 + hydrogen atom ([H])    99.9
C-N   NCc1cccc(C(=O)C[C]=O)c1 + amino radical ([NH2])      101.6
C-H   NCc1[c]c(C(=O)CC(N)=O)ccc1 + hydrogen atom ([H])     111.8
C-H   NCc1cc[c]c(C(=O)CC(N)=O)c1 + hydrogen atom ([H])     112.1
C-H   NCc1c[c]cc(C(=O)CC(N)=O)c1 + hydrogen atom ([H])     112.5
C-H   NCc1[c]ccc(C(=O)CC(N)=O)c1 + hydrogen atom ([H])     112.7
N-H   [NH]C(=O)CC(=O)c1cccc(CN)c1 + hydrogen atom ([H])    113.7

CS(=O)(=O)CC(=O)c1cccc(C2CC2)c1

bond  radicals formed                                            bond dissociation enthalpy (kcal/mol)
C-S   C[S](=O)=O + [CH2]C(=O)c1cccc(C2CC2)c1                     64.9
C-S   methyl radical ([CH3]) + O=C(C[S](=O)=O)c1cccc(C2CC2)c1    74.0
C-C   [CH2]S(C)(=O)=O + O=[C]c1cccc(C2CC2)c1                     85.5
C-H   CS(=O)(=O)CC(=O)c1cccc([C]2CC2)c1 + hydrogen atom ([H])    97.8
C-H   CS(=O)(=O)[CH]C(=O)c1cccc(C2CC2)c1 + hydrogen atom ([H])   99.5
C-C   CS(=O)(=O)C[C]=O + [c]1cccc(C2CC2)c1                       101.1
C-H   [CH2]S(=O)(=O)CC(=O)c1cccc(C2CC2)c1 + hydrogen atom ([H])  104.5
C-H   CS(=O)(=O)CC(=O)c1cccc(C2[CH]C2)c1 + hydrogen atom ([H])   107.8
C-H   CS(=O)(=O)CC(=O)c1[c]c(C2CC2)ccc1 + hydrogen atom ([H])    110.9
C-H   CS(=O)(=O)CC(=O)c1c[c]cc(C2CC2)c1 + hydrogen atom ([H])    112.2
C-H   CS(=O)(=O)CC(=O)c1cc[c]c(C2CC2)c1 + hydrogen atom ([H])    112.3
C-H   CS(=O)(=O)CC(=O)c1[c]ccc(C2CC2)c1 + hydrogen atom ([H])    112.5
C-C   CS(=O)(=O)CC(=O)c1c[c]ccc1 + [CH]1CC1                      113.2

CSc1cocc1NC(C)=O

bond  radicals formed                             bond dissociation enthalpy (kcal/mol)
C-S   methyl radical ([CH3]) + CC(=O)Nc1cocc1[S]  60.6
C-N   CSc1cocc1[NH] + acetyl radical (C[C]=O)     81.2
C-C   CSc1cocc1N[C]=O + methyl radical ([CH3])    89.7
C-H   [CH2]Sc1cocc1NC(C)=O + hydrogen atom ([H])  92.4
C-S   C[S] + CC(=O)Nc1[c]coc1                     93.2
N-H   CSc1cocc1[N]C(C)=O + hydrogen atom ([H])    93.7
C-H   [CH2]C(=O)Nc1cocc1SC + hydrogen atom ([H])  95.4
C-N   CSc1[c]coc1 + CC([NH])=O                    116.6
C-H   CSc1[c]occ1NC(C)=O + hydrogen atom ([H])    117.9
C-H   CSc1co[c]c1NC(C)=O + hydrogen atom ([H])    121.1